**Calculated electron affinities of radicals (gas phase, 298.15 K, ±2 kJ/mol)**

radical: anion; electron affinity (kJ/mol)
CN(CC[NH])C(=O)CF: CN(CC[NH-])C(=O)CF; 134
CN(CCN)C(=O)[CH]F: CN(CCN)C(=O)[CH-]F; 152
FC1=Cc2cccc(C(F)(F)F)c2[N]1: Fc1cc2cccc(C(F)(F)F)c2[n-]1; 297
CC(=O)c1cccc(S(=O)(=O)[N]CC(=O)O)c1: CC(=O)c1cccc(S(=O)(=O)[N-]CC(=O)O)c1; 382
CC(=O)c1cccc(S(=O)(=O)N[CH]C(=O)O)c1: CC(=O)c1cccc(S(=O)(=O)N[CH-]C(=O)O)c1; 246
CC(=O)c1cccc(S(=O)(=O)NCC([O])=O)c1: CC(=O)c1cccc(S(=O)(=O)NCC(=O)[O-])c1; 448
BrC1=CN=C[N]1: Brc1cnc[n-]1; 285
C[N]c1nnccc1C(=O)OC: C[N-]c1nnccc1C(=O)OC; 245
[CH2]C(=O)Oc1ccncc1F: [CH2-]C(=O)Oc1ccncc1F; 233
[CH2]S(=O)(=O)c1ncccc1C(=O)O: [CH2-]S(=O)(=O)c1ncccc1C(=O)O; 297
CS(=O)(=O)c1ncccc1C([O])=O: CS(=O)(=O)c1ncccc1C(=O)[O-]; 407
[CH2]C(=O)CC=CC(=O)CC(N)=O: [CH2-]C(=O)CC=CC(=O)CC(N)=O; 263
CC(=O)[CH]C=CC(=O)CC(N)=O: CC(=O)[CH-]C=CC(=O)CC(N)=O; 286
CC(=O)CC=CC(=O)[CH]C(N)=O: CC(=O)CC=CC(=O)[CH-]C(N)=O; 299
CC(=O)CC=CC(=O)CC([NH])=O: CC(=O)CC=CC(=O)CC([NH-])=O; 344
O=C1C=C(CCO)[N]C(=O)N1: O=c1cc(CCO)[n-]c(=O)[nH]1; 368
O=C1C=C(CCO)NC(=O)[N]1: O=c1cc(CCO)[nH]c(=O)[n-]1; 376
[S]c1cccs1: [S-]c1cccs1; 221
[CH2]C(=O)c1c(C(=O)Nc2ncns2)nnn1C(C)=O: [CH2-]C(=O)c1c(C(=O)Nc2ncns2)nnn1C(C)=O; 317
CC(=O)c1c(C(=O)[N]c2ncns2)nnn1C(C)=O: CC(=O)c1c(C(=O)[N-]c2ncns2)nnn1C(C)=O; 394
[CH2]C(=O)n1nnc(C(=O)Nc2ncns2)c1C(C)=O: [CH2-]C(=O)n1nnc(C(=O)Nc2ncns2)c1C(C)=O; 329
C[Si](C)(C)C(=O)[CH]CC(=O)B(O)O: C[Si](C)(C)C(=O)[CH-]CC(=O)B(O)O; 298
C[Si](C)(C)C(=O)CCC(=O)B([O])O: C[Si](C)(C)C(=O)CCC(=O)B([O-])O; 324